Effects of one substituent (calculated, gas phase, 298.15 K, from a machine-learned potential, ±2 kJ/mol):

Bond dissociation enthalpy

substituent,molecule,product,bond dissociation enthalpy (kJ/mol)
vinyl,C=CCSCC(=O)OC,[CH2]C=C + COC(=O)C[S],262
ethynyl,C#CCSCC(=O)OC,C#C[CH2] + COC(=O)C[S],264
phenyl,COC(=O)CSCc1ccccc1,COC(=O)C[S] + [CH2]c1ccccc1,273
cyano,COC(=O)CSCC#N,COC(=O)C[S] + [CH2]C#N,279
formyl,COC(=O)CSCC=O,COC(=O)C[S] + [CH2]C=O,285
dimethylamino,COC(=O)CSCN(C)C,COC(=O)C[S] + [CH2]N(C)C,289
methylthio,COC(=O)CSCSC,COC(=O)C[S] + [CH2]SC,289
mercapto,COC(=O)CSCS,COC(=O)C[S] + [CH2]S,291
acetyl,COC(=O)CSCC(C)=O,COC(=O)C[S] + [CH2]C(C)=O,292
carboxy,COC(=O)CSCC(=O)O,COC(=O)C[S] + [CH2]C(=O)O,294
acetamido,COC(=O)CSCNC(C)=O,COC(=O)C[S] + [CH2]NC(C)=O,294
methoxycarbonyl,COC(=O)CSCC(=O)OC,[CH2]C(=O)OC + COC(=O)C[S],295
amino,COC(=O)CSCN,COC(=O)C[S] + [CH2]N,295
cyclopropyl,COC(=O)CSCC1CC1,COC(=O)C[S] + [CH2]C1CC1,304
chloro,COC(=O)CSCCl,COC(=O)C[S] + [CH2]Cl,305
methoxy,COCSCC(=O)OC,[CH2]OC + COC(=O)C[S],307
carbamoyl,COC(=O)CSCC(N)=O,COC(=O)C[S] + [CH2]C(N)=O,308
nitro,COC(=O)CSC[N+](=O)[O-],COC(=O)C[S] + [CH2][N+](=O)[O-],309
bromo,COC(=O)CSCBr,COC(=O)C[S] + [CH2]Br,311
acetoxy,COC(=O)CSCOC(C)=O,COC(=O)C[S] + [CH2]OC(C)=O,311
methyl,CCSCC(=O)OC,[CH2]C + COC(=O)C[S],314
H,COC(=O)CSC,COC(=O)C[S] + [CH3],315
ethyl,CCCSCC(=O)OC,[CH2]CC + COC(=O)C[S],315
hydroxy,COC(=O)CSCO,COC(=O)C[S] + [CH2]O,315
aminomethyl,COC(=O)CSCCN,COC(=O)C[S] + [CH2]CN,317
trifluoromethyl,COC(=O)CSCC(F)(F)F,COC(=O)C[S] + [CH2]C(F)(F)F,318
tert-butyl,COC(=O)CSCC(C)(C)C,COC(=O)C[S] + [CH2]C(C)(C)C,318
isopropyl,COC(=O)CSCC(C)C,COC(=O)C[S] + [CH2]C(C)C,318
benzyl,COC(=O)CSCCc1ccccc1,COC(=O)C[S] + [CH2]Cc1ccccc1,318
fluoro,COC(=O)CSCF,COC(=O)C[S] + [CH2]F,321
2-hydroxyethyl,COC(=O)CSCCCO,COC(=O)C[S] + [CH2]CCO,324
hydroxymethyl,COC(=O)CSCCO,COC(=O)C[S] + [CH2]CO,326
methylsulfonyl,COC(=O)CSCS(C)(=O)=O,COC(=O)C[S] + [CH2]S(C)(=O)=O,330

substituent,molecule,product,bond dissociation enthalpy (kJ/mol)
dimethylphosphino,CP(C)BCB(O)O,[BH]P(C)C + [CH2]B(O)O,408
dimethylamino,CN(C)BCB(O)O,[BH]N(C)C + [CH2]B(O)O,423
H,BCB(O)O,[BH2] + [CH2]B(O)O,431
4-methoxyphenyl,COc1ccc(BCB(O)O)cc1,[BH]c1ccc(OC)cc1 + [CH2]B(O)O,431
4-chlorophenyl,OB(O)CBc1ccc(Cl)cc1,[CH2]B(O)O + [BH]c1ccc(Cl)cc1,433
4-pyridyl,OB(O)CBc1ccncc1,[CH2]B(O)O + [BH]c1ccncc1,436
4-nitrophenyl,O=[N+]([O-])c1ccc(BCB(O)O)cc1,[BH]c1ccc([N+](=O)[O-])cc1 + [CH2]B(O)O,437

Hydrolysis of the C(=O)-N bond with O

substituent,molecule,product,reaction enthalpy (kJ/mol)
bromo,O=C(CO[N+](=O)[O-])NCBr,NCBr + O=C(O)CO[N+](=O)[O-],9
carboxy,O=C(O)CNC(=O)CO[N+](=O)[O-],NCC(=O)O + O=C(O)CO[N+](=O)[O-],28
methoxycarbonyl,COC(=O)CNC(=O)CO[N+](=O)[O-],COC(=O)CN + O=C(O)CO[N+](=O)[O-],30
amino,NCNC(=O)CO[N+](=O)[O-],NCN + O=C(O)CO[N+](=O)[O-],36
H,CNC(=O)CO[N+](=O)[O-],CN + O=C(O)CO[N+](=O)[O-],36
phenyl,O=C(CO[N+](=O)[O-])NCc1ccccc1,NCc1ccccc1 + O=C(O)CO[N+](=O)[O-],38
ethyl,CCCNC(=O)CO[N+](=O)[O-],CCCN + O=C(O)CO[N+](=O)[O-],39
aminomethyl,NCCNC(=O)CO[N+](=O)[O-],NCCN + O=C(O)CO[N+](=O)[O-],42